## Conformers of CC#C/C=C\[C@H](O)c1ccc(C(F)(F)F)cc1 (computed, isolated molecules, atoms numbered as in the SMILES, hydrogens last, ±0.4 kJ/mol)

conformer: shape | ΔE (kJ/mol)
1: C4-C5-C6-O7 -129°; C5-C6-O7-H24 58°; C5-C6-C8-C9 112°; C10-C11-C12-F13 110° | 0.00
2: C4-C5-C6-O7 -131°; C5-C6-O7-H24 58°; C5-C6-C8-C9 -69°; C10-C11-C12-F13 -4° | 0.24
3: C4-C5-C6-O7 -140°; C5-C6-O7-H24 178°; C5-C6-C8-C9 -90°; C10-C11-C12-F13 -19° | 2.83
4: C4-C5-C6-O7 -142°; C5-C6-O7-H24 180°; C5-C6-C8-C9 87°; C10-C11-C12-F13 125° | 2.87
5: C4-C5-C6-O7 -143°; C5-C6-O7-H24 179°; C5-C6-C8-C9 -91°; C10-C11-C12-F13 -173° | 2.97